Acidities, computed (gas phase, 298.15 K, ±2 kJ/mol):

Nc1ccc(C(F)(F)F)nc1

ion formed: atom | deprotonation enthalpy (kJ/mol)
- [NH-]c1ccc(C(F)(F)F)nc1: N | 1461.5

Nc1ccc(C2CC2)cn1

- [NH-]c1ccc(C2CC2)cn1: N | 1522.4

Nc1ccc(C2CC2)nc1

- [NH-]c1ccc(C2CC2)nc1: N | 1516.8

Nc1ccc(Cc2ccccc2)nc1

- [NH-]c1ccc(Cc2ccccc2)nc1: N | 1505.7

Nc1ccc(Cl)cn1

- [NH-]c1ccc(Cl)cn1: N | 1491.1

Nc1ccc(F)nc1

- [NH-]c1ccc(F)nc1: N | 1504.7

Nc1ccc(N)nc1

- [NH-]c1ccc(N)cn1: N | 1531.1
- [NH-]c1ccc(N)nc1: N | 1534.4

Nc1ccc(O)cn1

- Nc1ccc([O-])cn1: O | 1456.8
- [NH-]c1ccc(O)cn1: N | 1527.6